Tautomeric equilibria, computed (gas phase, 298.15 K, machine-learned potential, ±1.4 kJ/mol)

| tautomer A | tautomer B | ΔH (A to B) (kJ/mol) | ΔG (A to B) (kJ/mol) |
| --- | --- | --- | --- |
| NN=C1CC=NN1 | NNc1cc[nH]n1 | -49 | -49 |
| NNc1ccn[nH]1 | NNc1cc[nH]n1 | -11 | -11 |
| NNC1=NN=CC1 | NNc1cc[nH]n1 | -60 | -59 |
| NN=c1cc[nH][nH]1 | NNc1cc[nH]n1 | -68 | -70 |
| S=C1CC=C(C2CC2)O1 | Sc1ccc(C2CC2)o1 | -15 | -17 |
| CSc1cnc[nH]1 | CSc1c[nH]cn1 | -7 | -8 |
| NCC1CNN=N1 | NCC1CN=NN1 | -2 | -2 |